Interaction energies of CC(C)N and methylamine, CN, H···N, calculated (gas phase, molecules kept rigid in the shapes that they have in contact, zero with the same shapes far apart, from a machine-learned potential, ±0.1 kcal/mol)

| distance (Å) | interaction energy (kcal/mol) |
| --- | --- |
| 1.84 | -1.8 |
| 2.04 | -3.9 |
| 2.24 | -4.4 |
| 2.44 | -4.1 |
| 2.64 | -3.6 |
| 2.94 | -2.7 |
| 3.24 | -2.0 |
| 3.74 | -1.2 |
| 4.24 | -0.7 |
| 5.24 | -0.3 |
| 6.24 | -0.1 |
| 8.24 | -0.1 |